# Geometry, computed (gas phase, Å, at the energy minimum)

## CC(=O)Oc1cc2cccc(C(C)(C)C)c2[nH]1, C14H17NO2

Rotational constants (GHz): 0.762, 0.333, 0.245

34
CC(=O)Oc1cc2cccc(C(C)(C)C)c2[nH]1
C -1.0027 2.3034 -4.6664
C -0.7469 1.7639 -3.2944
O -0.9753 2.3395 -2.2620
O -0.2171 0.5212 -3.3812
C 0.1234 -0.2166 -2.2767
C 0.7007 -1.4479 -2.3194
C 0.8652 -1.8416 -0.9521
C 1.3926 -2.9918 -0.3541
C 1.4063 -3.0601 1.0233
C 0.9077 -2.0081 1.8113
C 0.3726 -0.8464 1.2672
C -0.1681 0.2929 2.1242
C -0.0458 -0.0149 3.6158
C -1.6562 0.5183 1.8245
C 0.6254 1.5784 1.8544
C 0.3656 -0.7981 -0.1388
N -0.0914 0.1916 -0.9885
H -1.4199 3.3001 -4.5852
H -1.6917 1.6471 -5.1936
H -0.0718 2.3275 -5.2285
H 0.9641 -1.9936 -3.2072
H 1.7778 -3.8014 -0.9581
H 1.8064 -3.9355 1.5154
H 0.9473 -2.1205 2.8838
H 0.9930 -0.1592 3.9124
H -0.4447 0.8233 4.1874
H -0.6114 -0.9060 3.8880
H -2.2279 -0.3817 2.0514
H -2.0386 1.3327 2.4417
H -1.8450 0.7739 0.7834
H 0.5679 1.9023 0.8166
H 0.2406 2.3882 2.4762
H 1.6782 1.4311 2.0950
H -0.4804 1.0879 -0.7656

## CC(=O)Oc1cc2cccc(C)c2[nH]1, C11H11NO2

Rotational constants (GHz): 1.668, 0.412, 0.332

25
CC(=O)Oc1cc2cccc(C)c2[nH]1
C -1.3698 4.2094 1.5691
C -0.7557 2.8578 1.3824
O 0.0238 2.3320 2.1332
O -1.2056 2.3055 0.2302
C -0.7998 1.0705 -0.2045
C -1.2614 0.4638 -1.3344
C -0.5619 -0.7848 -1.4164
C -0.5757 -1.8503 -2.3270
C 0.2558 -2.9290 -2.0907
C 1.0991 -2.9713 -0.9656
C 1.1413 -1.9383 -0.0429
C 2.0245 -1.9537 1.1681
C 0.2977 -0.8555 -0.3017
N 0.1387 0.3016 0.4308
H -1.0169 4.6363 2.5003
H -1.0966 4.8495 0.7330
H -2.4537 4.1209 1.5792
H -1.9944 0.8661 -2.0098
H -1.2207 -1.8281 -3.1943
H 0.2619 -3.7604 -2.7810
H 1.7356 -3.8332 -0.8138
H 2.7094 -1.1037 1.1684
H 1.4353 -1.8999 2.0854
H 2.6181 -2.8642 1.2026
H 0.5710 0.5591 1.2993

## CC(=O)Oc1cc2cccc(OC(C)=O)c2[nH]1, C12H11NO4

Rotational constants (GHz): 0.661, 0.374, 0.246

28
CC(=O)Oc1cc2cccc(OC(C)=O)c2[nH]1
C 3.7381 -3.0307 0.4918
C 2.5556 -2.1756 0.1620
O 2.1101 -1.9803 -0.9355
O 2.0464 -1.6391 1.3036
C 0.9340 -0.8423 1.2900
C 0.1757 -0.5635 2.3835
C -0.8404 0.3433 1.9319
C -1.9003 0.9912 2.5744
C -2.7181 1.8237 1.8314
C -2.4877 2.0341 0.4647
C -1.4371 1.4081 -0.1765
O -1.1966 1.7740 -1.5001
C -1.0141 0.8147 -2.4396
C -0.8344 1.4419 -3.7879
O -0.9998 -0.3627 -2.2031
C -0.6123 0.5569 0.5540
N 0.5119 -0.1483 0.1804
H 4.1558 -3.4313 -0.4241
H 3.4269 -3.8396 1.1495
H 4.4815 -2.4397 1.0221
H 0.3416 -0.9341 3.3789
H -2.0755 0.8437 3.6305
H -3.5449 2.3314 2.3064
H -3.1135 2.7041 -0.1065
H -1.7317 1.9982 -4.0507
H -0.0057 2.1457 -3.7580
H -0.6460 0.6665 -4.5210
H 0.6805 -0.4903 -0.7519